**Conformers of NCOC(=O)[C@@H](O)[N+](=O)[O-] (computed, isolated molecules, atoms numbered as in the SMILES, hydrogens last, machine-learned potential, ±0.004 eV)**

conformer: shape | ΔE (eV)
1: H11-N1-C2-O3 -63°; N1-C2-O3-C4 -176°; C2-O3-C4-O5 -3°; O3-C4-C6-O7 172°; C4-C6-O7-H16 23°; hydrogen bond O7-H···O5 2.12 Å | 0.000
2: H11-N1-C2-O3 63°; N1-C2-O3-C4 179°; C2-O3-C4-O5 1°; O3-C4-C6-O7 -58°; C4-C6-O7-H16 69° | 0.092

16
NCOC(=O)[C@@H](O)[N+](=O)[O-] conformer 1, 0.000 eV
N 1.468 1.774 -1.921
C 1.190 1.477 -0.577
O 0.531 0.155 -0.459
C 0.158 -0.176 0.759
O 0.341 0.457 1.767
C -0.603 -1.503 0.798
O -0.826 -1.901 2.076
N -1.927 -1.234 0.067
O -2.013 -1.634 -1.080
O -2.771 -0.615 0.687
H 2.116 1.125 -2.339
H 0.636 1.836 -2.487
H 0.509 2.203 -0.144
H 2.100 1.425 0.013
H -0.124 -2.278 0.209
H -0.786 -1.110 2.633

16
NCOC(=O)[C@@H](O)[N+](=O)[O-] conformer 2, 0.092 eV
N 2.411 1.454 -0.518
C 1.927 0.251 0.023
O 0.451 0.254 0.073
C -0.096 -0.855 0.561
O 0.494 -1.815 0.973
C -1.622 -0.732 0.564
O -2.087 0.328 1.291
N -2.040 -0.609 -0.900
O -2.423 0.481 -1.281
O -1.907 -1.612 -1.577
H 2.182 2.257 0.046
H 2.108 1.607 -1.467
H 2.276 0.108 1.041
H 2.215 -0.599 -0.587
H -2.056 -1.656 0.926
H -1.834 1.138 0.833